## Tautomers, calculated (isolated molecules, 298.15 K, machine-learned potential, ±0.4 kcal/mol)

| tautomer A | tautomer B | ΔH (A to B) (kcal/mol) | ΔG (A to B) (kcal/mol) |
| --- | --- | --- | --- |
| CN(C=O)C[N+](=O)[O-] | CN(C=O)C=[N+]([O-])O | 14.4 | 14.4 |